Relaxed molecules: calculated positions (bohr); atoms in no particular order

atom x y z
C1 -2.753 -1.418 -0.263
C2 0.948 -0.441 2.602
H3 2.318 -1.042 -6.901
H4 0.314 -1.908 3.913
C5 -1.313 0.555 1.178
O6 -1.153 -2.795 -1.949
C7 2.358 1.474 3.991
C8 -0.260 -1.404 -3.895
C9 3.509 3.073 5.135
C10 -2.023 2.969 1.149
H11 -4.313 -0.560 -1.307
H12 2.202 -1.391 1.265
H13 -3.652 3.562 0.066
H14 4.540 4.464 6.146
H15 -1.008 4.385 2.214
H16 -3.510 -2.851 1.005
H17 -1.217 0.358 -4.309
C18 1.687 -2.139 -5.309
Cl19 3.325 -4.885 -4.736

Bonds of each atom but hydrogen, with their lengths:
C1: C5 2.836, O6 2.702, H11 2.064, H16 2.058
C2: H4 2.067, C5 2.852, C7 2.754, H12 2.065
C5: C1 2.836, C2 2.852, C10 2.516
O6: C1 2.702, C8 2.553
C7: C2 2.754, C9 2.278
C8: O6 2.553, H17 2.047, C18 2.516
C9: C7 2.278, H14 2.005
C10: C5 2.516, H13 2.044, H15 2.042
C18: H3 2.034, C8 2.516, Cl19 3.248
Cl19: C18 3.248

Double bonds: C5=C10, C8=C18
Triple bond: C7#C9

SMILES: C#CCC(=C)CO/C=C\Cl

Atoms in the order of the SMILES: C9, C7, C2, C5, C10, C1, O6, C8, C18, Cl19

atom x y z
H1 2.530 3.536 -3.357
C2 -2.065 0.231 1.323
O3 0.310 4.578 2.480
H4 3.562 -0.972 -1.482
C5 1.610 3.230 0.591
C6 0.571 -3.665 -1.069
H7 2.452 6.444 -1.715
H8 4.285 2.136 2.810
C9 -3.190 -2.127 1.063
H10 -3.064 1.745 2.251
H11 -0.420 4.882 -2.506
C12 -1.850 -4.031 -0.133
C13 1.671 -1.304 -0.788
C14 0.365 0.653 0.404
H15 -5.063 -2.502 1.768
N16 -3.033 -6.524 -0.421
O17 -5.152 -6.810 0.448
O18 4.188 3.011 1.220
C19 1.531 4.613 -1.920
O20 -1.825 -8.160 -1.516
H21 1.544 -5.204 -1.984
H22 1.030 6.243 2.534

Bonds of each atom but hydrogen, with their lengths:
C2: C9 2.626, H10 2.037, C14 2.632
O3: C5 2.660, H22 1.815
C5: O3 2.660, C14 2.868, O18 2.663, C19 2.868
C6: C12 2.621, C13 2.620, H21 2.038
C9: C2 2.626, C12 2.617, H15 2.036
C12: C6 2.621, C9 2.617, N16 2.774
C13: H4 2.042, C6 2.620, C14 2.637
C14: C2 2.632, C5 2.868, C13 2.637
N16: C12 2.774, O17 2.308, O20 2.310
O17: N16 2.308
O18: C5 2.663, H8 1.817
C19: H1 2.055, C5 2.868, H7 2.060, H11 2.055
O20: N16 2.310

Double bond: N16=O17
Aromatic bonds: C2:C9, C2:C14, C6:C12, C6:C13, C9:C12, C13:C14

SMILES: CC(O)(O)c1ccc([N+](=O)[O-])cc1

Atoms in the order of the SMILES: C19, C5, O3, O18, C14, C2, C9, C12, N16, O17, O20, C6, C13